# Computed heats of reaction (isolated molecules, 298.15 K, machine-learned potential, ±3 kJ/mol)

reaction: heat of reaction (kJ/mol), Gibbs energy of reaction (kJ/mol)
C=CCC(C)CC=C + ClCl -> C=CCC(C)C(Cl)C=C + Cl: -128, -124
C=CCC(C)CC=C + ClCl -> C=CCC(CCl)CC=C + Cl: -119, -116
CC(C)(C)C1COOC1 + C -> CC + CC(C)C1COOC1: 17, 11
CC(C)(C)C1COOC1 + ClCl -> CC(C)(CCl)C1COOC1 + Cl: -118, -116
O=C1C=CC(=O)C(Oc2ccccc2)=C1 + O -> O=C1C=C(Oc2ccccc2)C(=O)C(O)C1: -31, 17
O=C1C=CC(=O)C(Oc2ccccc2)=C1 + ClCl -> O=C1C=CC(=O)C(Oc2ccc(Cl)cc2)=C1 + Cl: -119, -116
CN(C)CC(O)CC1CC1 + ClCl -> CN(C)C(Cl)C(O)CC1CC1 + Cl: -144, -143
CN(C)CC(O)CC1CC1 + C -> CC(O)CC1CC1 + CN(C)C: 20, 14
CS(=O)(=O)OCc1ccc([N+](=O)[O-])cc1 + O[N+](=O)[O-] -> CS(=O)(=O)OCc1ccc([N+](=O)[O-])cc1[N+](=O)[O-] + O: -108, -98
CS(=O)(=O)OCc1ccc([N+](=O)[O-])cc1 + O[N+](=O)[O-] -> CS(=O)(=O)OCc1ccc([N+](=O)[O-])c([N+](=O)[O-])c1 + O: -77, -68
Oc1c[nH]c(Cc2ccccc2)n1 + ClCl -> Oc1nc(Cc2ccccc2)[nH]c1Cl + Cl: -105, -103
Oc1c[nH]c(Cc2ccccc2)n1 + ClCl -> Oc1c[nH]c(Cc2cccc(Cl)c2)n1 + Cl: -121, -118
O=C(O)CSCC1CC1 + OO -> O=C(O)CS(=O)CC1CC1 + O: -225, -216
O=C(O)CSCC1CC1 + ClCl -> O=C(O)CSCC1CC1Cl + Cl: -112, -111
O=C(C=CF)OCc1ccccc1 + C=CC=C -> O=C(OCc1ccccc1)C1CC=CCC1F: -173, -109
O=C(C=CF)OCc1ccccc1 + O -> O=C(O)C=CF + OCc1ccccc1: 19, 10
CS(=O)(=O)C(CCC(=O)O)CCc1ccccc1 + ClCl -> O=C(O)CCC(CCc1ccccc1)S(=O)(=O)CCl + Cl: -78, -76
CS(=O)(=O)C(CCC(=O)O)CCc1ccccc1 + CO -> COC(=O)CCC(CCc1ccccc1)S(C)(=O)=O + O: -24, -18
O=C(O)C1C=N1 + CO -> COC(=O)C1C=N1 + O: -21, -17
O=C(O)C1C=N1 + CN -> CNC(=O)C1C=N1 + O: -33, -30
CSc1ccnnc1 + O[N+](=O)[O-] -> CSc1ccnnc1[N+](=O)[O-] + O: -88, -84
CSc1ccnnc1 + ClCl -> CSc1ccnnc1Cl + Cl: -110, -109
CC(C)C=COS(C)(=O)=O + ClCl -> CC(C=COS(C)(=O)=O)CCl + Cl: -120, -117
CC(C)C=COS(C)(=O)=O + C=CC=C -> CC(C)C1CC=CCC1OS(C)(=O)=O: -174, -110